## Conformers of C#C/C=C/CS, computed (isolated molecules, atoms numbered as in the SMILES, hydrogens last, machine-learned potential, ±0.1 kcal/mol)

{"conformer": "1", "shape": "C3-C4-C5-S6 -118°; C4-C5-S6-H12 58°", "energy_above_the_lowest_kcal_per_mol": 0.00}
{"conformer": "2", "shape": "C3-C4-C5-S6 -2°; C4-C5-S6-H12 -66°", "energy_above_the_lowest_kcal_per_mol": 0.97}
{"conformer": "3", "shape": "C3-C4-C5-S6 -114°; C4-C5-S6-H12 -66°", "energy_above_the_lowest_kcal_per_mol": 1.09}
{"conformer": "4", "shape": "C3-C4-C5-S6 -113°; C4-C5-S6-H12 -162°", "energy_above_the_lowest_kcal_per_mol": 1.30}
{"conformer": "5", "shape": "C3-C4-C5-S6 0°; C4-C5-S6-H12 179°", "energy_above_the_lowest_kcal_per_mol": 2.14}